Computed bond dissociation enthalpies of CCn1cccc1 (gas phase, 298.15 K, ±1.8 kJ/mol):

{"bond": "C-N", "radicals_formed": "[CH2]C + C1=C[N]C=C1", "bond_dissociation_enthalpy_kj_per_mol": 334}
{"bond": "C-C", "radicals_formed": "[CH3] + [CH2]n1cccc1", "bond_dissociation_enthalpy_kj_per_mol": 348}
{"bond": "C-H", "radicals_formed": "C[CH]n1cccc1 + [H]", "bond_dissociation_enthalpy_kj_per_mol": 385}
{"bond": "C-H", "radicals_formed": "[CH2]Cn1cccc1 + [H]", "bond_dissociation_enthalpy_kj_per_mol": 428}
{"bond": "C-H", "radicals_formed": "CCn1c[c]cc1 + [H]", "bond_dissociation_enthalpy_kj_per_mol": 499}
{"bond": "C-H", "radicals_formed": "CCn1[c]ccc1 + [H]", "bond_dissociation_enthalpy_kj_per_mol": 500}